Computed conformers of C#CCC[C@H](Cl)P(C)C (isolated molecules, atoms numbered as in the SMILES, hydrogens last, from a machine-learned potential, ±0.4 kJ/mol):

conformer: shape | ΔE (kJ/mol)
- 1: C2-C3-C4-C5 -60°; C3-C4-C5-Cl6 -63°; C4-C5-P7-C8 175° | 0.00
- 2: C2-C3-C4-C5 -177°; C3-C4-C5-Cl6 -62°; C4-C5-P7-C8 176° | 3.09
- 3: C2-C3-C4-C5 -61°; C3-C4-C5-Cl6 -64°; C4-C5-P7-C8 -172° | 3.50
- 4: C2-C3-C4-C5 61°; C3-C4-C5-Cl6 -167°; C4-C5-P7-C8 75° | 3.85
- 5: C2-C3-C4-C5 177°; C3-C4-C5-Cl6 -169°; C4-C5-P7-C8 74° | 6.61